**Geometry, computed (isolated molecules, Å, at the energy minimum)**

28
C8H17NOSi
C -1.22 2.47 2.21
C 4.18 -1.15 -2.00
H 2.41 -0.06 -0.46
H 4.88 -1.62 -2.68
H -2.75 1.98 -0.65
H -3.40 0.36 -0.42
N 2.32 -2.49 -2.75
H 4.56 -0.40 -1.31
H 0.65 -0.07 1.01
H -3.16 0.05 3.15
H -1.06 0.27 -1.51
H 1.36 -2.29 -3.00
O 0.77 -0.49 -1.65
C -0.23 0.20 0.44
H -1.52 -0.58 3.31
C -0.22 0.01 -0.89
H -0.39 2.29 2.90
Si -1.70 0.90 1.33
H -3.93 1.68 0.61
H -2.62 -1.27 2.11
H 2.86 -2.75 -3.55
C 1.95 -0.91 -0.97
C 2.89 -1.49 -1.97
C -3.07 1.26 0.10
H -2.05 2.87 2.79
C -2.31 -0.34 2.59
H 1.68 -1.66 -0.22
H -0.90 3.24 1.50
SMILES: C=C(N)CO/C=C/[Si](C)(C)C

32
C11H15N3O3
H -0.84 -1.33 2.01
H 2.80 -1.68 -0.11
O -3.60 -1.05 -3.49
O -0.95 -2.48 -0.66
H -2.42 -2.48 -2.57
H 3.02 -1.04 1.51
H 2.96 1.48 1.39
C 2.28 -1.19 0.72
H -3.40 1.64 -1.83
H -1.59 0.53 -0.08
C -2.52 -0.44 -1.67
C 1.66 0.14 0.31
C 0.49 2.55 1.14
H 1.29 2.67 -0.71
H 1.27 -2.36 2.27
H 3.27 1.47 -0.35
H 0.92 -2.93 0.64
C -3.29 0.63 -2.20
C -2.76 -1.46 -2.53
C 2.48 1.42 0.40
N -3.94 0.27 -3.28
H 0.90 0.33 2.30
H 1.24 0.07 -0.69
N 1.61 2.59 0.25
C -0.16 -1.14 1.18
H -0.18 3.38 0.93
H 0.86 2.62 2.17
N -1.72 -0.37 -0.53
C -0.95 -1.40 -0.10
O -0.33 1.37 1.05
C 0.49 0.24 1.28
C 1.09 -2.05 1.24
SMILES: O=C(Nc1cnoc1)[C@H]1CC[C@@H]2CNCO[C@H]21